# Computed conformers of C#Cc1coc(C(=O)O)n1 (gas phase, atoms numbered as in the SMILES, hydrogens last, from a machine-learned potential, ±0.1 kcal/mol)

{"conformer": "1", "shape": "O5-C6-C7-O8 0°; C6-C7-O9-H13 0°; hydrogen bond O9-H···N10 2.17 Å", "energy_above_the_lowest_kcal_per_mol": 0.00}
{"conformer": "2", "shape": "O5-C6-C7-O8 0°; C6-C7-O9-H13 -180°", "energy_above_the_lowest_kcal_per_mol": 1.12}
{"conformer": "3", "shape": "O5-C6-C7-O8 179°; C6-C7-O9-H13 180°", "energy_above_the_lowest_kcal_per_mol": 1.91}
{"conformer": "4", "shape": "O5-C6-C7-O8 -180°; C6-C7-O9-H13 0°", "energy_above_the_lowest_kcal_per_mol": 4.77}